**Reaction energies (computed, isolated molecules, 298.15 K, from a machine-learned potential, ±3 kJ/mol)**

reaction: ΔH (kJ/mol) | ΔG (kJ/mol) | log10 K
- CC(=O)OC=C(C)c1ccc(Cl)s1 + Cl (hydrogen chloride) -> CC(=O)OC=C(C)c1cccs1 + ClCl (chlorine): 102.8 | 103.2 | -18.1